# Calculated enthalpies of homolysis (gas phase, 298.15 K, some bonds left out, machine-learned potential, ±0.5 kcal/mol)

## O=[N+]([O-])c1cn[nH]n1

| bond | radicals formed | enthalpy of homolysis (kcal/mol) |
| --- | --- | --- |
| C-N | O=[N+][O-] + [c]1cn[nH]n1 | 73.2 |
| N-H | O=[N+]([O-])C1=N[N]N=C1 + [H] (hydrogen atom) | 115.9 |
| C-H | O=[N+]([O-])c1[c]n[nH]n1 + [H] (hydrogen atom) | 122.5 |

## O=[N+]([O-])c1cnc(C=Cc2ccncn2)[nH]1

| bond | radicals formed | enthalpy of homolysis (kcal/mol) |
| --- | --- | --- |
| N-H | O=[N+]([O-])C1=CN=C(C=Cc2ccncn2)[N]1 + [H] (hydrogen atom) | 94.8 |
| C-H | O=[N+]([O-])c1cnc(C=Cc2c[c]ncn2)[nH]1 + [H] (hydrogen atom) | 107.7 |
| C-H | O=[N+]([O-])c1cnc(C=Cc2ccn[c]n2)[nH]1 + [H] (hydrogen atom) | 110.0 |
| C-H | O=[N+]([O-])c1cnc(C=[C]c2ccncn2)[nH]1 + [H] (hydrogen atom) | 110.2 |
| C-H | O=[N+]([O-])c1cnc([C]=Cc2ccncn2)[nH]1 + [H] (hydrogen atom) | 111.0 |
| C-H | O=[N+]([O-])c1cnc(C=Cc2[c]cncn2)[nH]1 + [H] (hydrogen atom) | 114.6 |
| C-C | [CH]=Cc1ncc([N+](=O)[O-])[nH]1 + [c]1ccncn1 | 117.4 |
| C-H | O=[N+]([O-])c1[c]nc(C=Cc2ccncn2)[nH]1 + [H] (hydrogen atom) | 118.7 |
| C-C | O=[N+]([O-])c1cn[c][nH]1 + [CH]=Cc1ccncn1 | 129.2 |

## O=[N+]([O-])c1cnn[nH]1

| bond | radicals formed | enthalpy of homolysis (kcal/mol) |
| --- | --- | --- |
| C-N | O=[N+][O-] + [c]1cnn[nH]1 | 74.3 |
| N-H | O=[N+]([O-])C1=CN=N[N]1 + [H] (hydrogen atom) | 111.9 |
| C-H | O=[N+]([O-])c1[c]nn[nH]1 + [H] (hydrogen atom) | 121.7 |

## O=[N+]([O-])c1cnnc([N+](=O)[O-])c1

| bond | radicals formed | enthalpy of homolysis (kcal/mol) |
| --- | --- | --- |
| C-N | O=[N+]([O-])c1c[c]nnc1 + O=[N+][O-] | 62.7 |
| C-N | O=[N+][O-] + O=[N+]([O-])c1c[c]cnn1 | 65.8 |
| C-H | O=[N+]([O-])c1[c]nnc([N+](=O)[O-])c1 + [H] (hydrogen atom) | 112.8 |
| C-H | O=[N+]([O-])c1[c]c([N+](=O)[O-])nnc1 + [H] (hydrogen atom) | 117.5 |

## O=[N+]([O-])c1cnnnc1

| bond | radicals formed | enthalpy of homolysis (kcal/mol) |
| --- | --- | --- |
| C-N | O=[N+][O-] + [c]1cnnnc1 | 64.9 |
| C-H | O=[N+]([O-])c1[c]nnnc1 + [H] (hydrogen atom) | 110.2 |

## O=[N+]([O-])c1nc(F)no1

| bond | radicals formed | enthalpy of homolysis (kcal/mol) |
| --- | --- | --- |
| C-N | O=[N+][O-] + Fc1n[c]on1 | 63.9 |
| C-F | O=[N+]([O-])c1n[c]no1 + [F] (fluorine atom) | 130.3 |